**Isomers, computed (isolated molecules, 298.15 K, ±0.3 kcal/mol)**

C12H20F3NS:

isomer: relative enthalpy (kcal/mol)
CC(C)(C)N1CS[C@H]2CCC[C@@H](C(F)(F)F)[C@@H]21: 6.4
CC(C)(C)N1CS[C@H]2CCC[C@@H](C(F)(F)F)[C@H]21: 5.2
CC(C)(C)N1CS[C@H]2CCC[C@H](C(F)(F)F)[C@@H]21: 3.9
CC(C)(C)N1CS[C@H]2CCC[C@H](C(F)(F)F)[C@H]21: 0.0

C5H6ClNO4:

O=C(O)C/C=N/OC(=O)CCl: 0.8
O=C(O)C/C=N\OC(=O)CCl: 0.0

C17H19ClN3OP:

C#CC[C@H](CP(C)C)c1cc2nnc(C)cc2c(/C=N\O)c1Cl: 0.9
C#CC[C@H](CP(C)C)c1cc2nnc(C)cc2c(/C=N/O)c1Cl: 0.0